Computed tautomeric equilibria (gas phase, 298.15 K, ±0.02 eV)

tautomer A,tautomer B,ΔH (A to B) (eV),ΔG (A to B) (eV)
N#Cc1ccc(C=C(O)Cl)cc1,N#Cc1ccc(CC(=O)Cl)cc1,-0.622,-0.626